Calculated bond strengths (gas phase, 298.15 K, some bonds left out, machine-learned potential, ±0.5 kcal/mol):

CCC1CC(=O)N1

bond: radicals formed | bond dissociation enthalpy (kcal/mol)
- C-C: [CH3] + [CH2]C1CC(=O)N1 | 89.7
- C-C: [CH2]C + O=C1C[CH]N1 | 89.2
- C-H: [CH2]CC1CC(=O)N1 + [H] | 101.5
- C-H: C[CH]C1CC(=O)N1 + [H] | 98.7
- C-H: CC[C]1CC(=O)N1 + [H] | 97.3
- C-H: CCC1[CH]C(=O)N1 + [H] | 101.0
- N-H: CCC1CC(=O)[N]1 + [H] | 108.5

CCC1NC(=O)C1N(C)C

- C-C: [CH3] + [CH2]C1NC(=O)C1N(C)C | 89.5
- C-C: [CH2]C + CN(C)C1[CH]NC1=O | 89.8
- C-N: CCC1[CH]C(=O)N1 + C[N]C | 80.8
- C-N: CCC1NC(=O)C1[N]C + [CH3] | 76.9
- C-H: [CH2]CC1NC(=O)C1N(C)C + [H] | 101.8
- C-H: C[CH]C1NC(=O)C1N(C)C + [H] | 98.4
- C-H: CC[C]1NC(=O)C1N(C)C + [H] | 98.0
- C-H: CCC1NC(=O)[C]1N(C)C + [H] | 85.9
- C-H: [CH2]N(C)C1C(=O)NC1CC + [H] | 94.2

CN(C)C1C(=O)NC1CF

- C-N: [CH3] + C[N]C1C(=O)NC1CF | 76.1
- C-N: C[N]C + O=C1[CH]C(CF)N1 | 80.8
- C-C: CN(C)C1[CH]NC1=O + [CH2]F | 91.1
- C-F: [CH2]C1NC(=O)C1N(C)C + [F] | 111.1
- C-H: [CH2]N(C)C1C(=O)NC1CF + [H] | 94.1
- C-H: CN(C)[C]1C(=O)NC1CF + [H] | 84.9
- C-H: CN(C)C1[C](CF)NC1=O + [H] | 97.5
- C-H: CN(C)C1C(=O)NC1[CH]F + [H] | 99.3